Computed reaction enthalpies from bond strengths (isolated molecules, 298.15 K, bond dissociation enthalpies in kcal/mol, ±0.5 kcal/mol)

CSCc1ccco1 + O (water) → CSCO + c1ccoc1 (furan): ΔH 14.8 kcal/mol
  broken: C-C in CSCc1ccco1 104.2, O-H in O (water) 118.6
  formed: C-O in CSCO 88.1, C-H in c1ccoc1 (furan) 119.9

CSCc1cccs1 + [H][H] (hydrogen) → Cc1cccs1 (2-methylthiophene) + CS (methanethiol): ΔH -10.2 kcal/mol
  broken: C-S in CSCc1cccs1 58.8, H-H in [H][H] (hydrogen) 104.1
  formed: C-H in Cc1cccs1 (2-methylthiophene) 87.0, S-H in CS (methanethiol) 86.1

ClCCSCBr + [H][H] (hydrogen) → CSCCCl + Br (hydrogen bromide): ΔH -14.6 kcal/mol
  broken: C-Br in ClCCSCBr 62.1, H-H in [H][H] (hydrogen) 104.1
  formed: C-H in CSCCCl 93.6, Br-H in Br (hydrogen bromide) 87.2

ClCSCC1CC1 + Cl (hydrogen chloride) → ClCl (chlorine) + CSCC1CC1: ΔH 28.7 kcal/mol
  broken: Cl-C in ClCSCC1CC1 77.2, Cl-H in Cl (hydrogen chloride) 103.0
  formed: Cl-Cl in ClCl (chlorine) 57.8, C-H in CSCC1CC1 93.7